Relaxed molecules, calculated positions (Å). Atoms in the order of the SMILES, hydrogens last

Positions:
C1 2.828 -1.670 1.581
O2 1.448 -2.055 1.532
C3 0.600 -1.133 2.008
O4 0.947 -0.093 2.507
C5 -0.825 -1.575 1.824
C6 -1.833 -0.630 2.462
O7 -3.048 -0.821 1.719
C8 -2.789 -1.373 0.507
O9 -3.650 -1.613 -0.285
C10 -1.289 -1.596 0.352
C11 -0.664 -0.515 -0.500
C12 -1.161 0.781 -0.536
C13 -0.539 1.777 -1.288
C14 0.603 1.471 -2.021
O15 1.284 2.357 -2.790
C16 0.778 3.678 -2.847
C17 1.110 0.170 -2.000
C18 0.481 -0.807 -1.249
H19 2.983 -0.777 0.981
H20 3.378 -2.509 1.173
H21 3.128 -1.471 2.605
H22 -0.931 -2.581 2.235
H23 -1.510 0.405 2.372
H24 -2.043 -0.856 3.502
H25 -1.125 -2.564 -0.113
H26 -2.060 1.037 0.012
H27 -0.959 2.770 -1.296
H28 1.439 4.222 -3.512
H29 -0.236 3.693 -3.248
H30 0.786 4.145 -1.861
H31 1.988 -0.054 -2.588
H32 0.878 -1.813 -1.243

Bonds of each atom but hydrogen, with their lengths:
C1: O2 1.434, H19 1.087, H20 1.083, H21 1.085
O2: C1 1.434, C3 1.340
C3: O2 1.340, O4 1.205, C5 1.503
O4: C3 1.205
C5: C3 1.503, C6 1.522, C10 1.544, H22 1.092
C6: C5 1.522, O7 1.437, H23 1.088, H24 1.085
O7: C6 1.437, C8 1.357
C8: O7 1.357, O9 1.194, C10 1.524
O9: C8 1.194
C10: C5 1.544, C8 1.524, C11 1.512, H25 1.086
C11: C10 1.512, C12 1.388, C18 1.399
C12: C11 1.388, C13 1.394, H26 1.084
C13: C12 1.394, C14 1.391, H27 1.078
C14: C13 1.391, O15 1.357, C17 1.396
O15: C14 1.357, C16 1.416
C16: O15 1.416, H28 1.084, H29 1.091, H30 1.091
C17: C14 1.396, C18 1.384, H31 1.080
C18: C11 1.399, C17 1.384, H32 1.082

Double bonds: C3=O4, C8=O9
Aromatic bonds: C11:C12, C11:C18, C12:C13, C13:C14, C14:C17, C17:C18

SMILES: COC(=O)[C@H]1COC(=O)[C@H]1c1ccc(OC)cc1

---

Positions:
C1 1.973 -0.469 -0.848
C2 0.862 -0.339 0.157
C3 0.351 1.025 0.528
C4 -0.504 0.087 -0.290
C5 -1.715 -0.512 0.357
O6 -2.833 0.363 0.333
H7 2.948 -0.345 -0.375
H8 1.879 0.294 -1.621
H9 1.954 -1.444 -1.337
H10 0.881 -1.062 0.963
H11 0.064 1.198 1.555
H12 0.794 1.874 0.028
H13 -0.613 0.326 -1.340
H14 -2.035 -1.409 -0.169
H15 -1.469 -0.797 1.386
H16 -2.538 1.211 0.672

Bonds of each atom but hydrogen, with their lengths:
C1: C2 1.504, H7 1.091, H8 1.090, H9 1.091
C2: C1 1.504, C3 1.503, C4 1.499, H10 1.083
C3: C2 1.503, C4 1.510, H11 1.080, H12 1.080
C4: C2 1.499, C3 1.510, C5 1.498, H13 1.082
C5: C4 1.498, O6 1.420, H14 1.088, H15 1.096
O6: C5 1.420, H16 0.960

SMILES: C[C@H]1C[C@@H]1CO

---

Positions:
C1 0.290 -2.236 -1.665
O2 0.818 -1.130 -0.918
C3 -0.109 -0.376 -0.294
O4 -1.294 -0.610 -0.355
Si5 0.647 1.086 0.681
C6 -0.742 1.942 1.560
H7 -0.387 -1.881 -2.437
H8 -0.247 -2.913 -1.006
H9 1.151 -2.728 -2.104
H10 1.321 1.966 -0.291
H11 1.652 0.538 1.612
H12 -0.379 2.797 2.129
H13 -1.237 1.256 2.245
H14 -1.484 2.291 0.843

Bonds of each atom but hydrogen, with their lengths:
C1: O2 1.435, H7 1.086, H8 1.087, H9 1.084
O2: C1 1.435, C3 1.348
C3: O2 1.348, O4 1.209, Si5 1.913
O4: C3 1.209
Si5: C3 1.913, C6 1.853, H10 1.474, H11 1.475
C6: Si5 1.853, H12 1.089, H13 1.089, H14 1.089

Double bond: C3=O4

SMILES: COC(=O)[SiH2]C

---

Positions:
C1 2.395 1.261 2.295
C2 1.030 1.647 1.820
O3 0.696 2.734 1.427
O4 0.183 0.591 1.875
C5 -1.131 0.855 1.400
S6 -1.212 0.956 -0.391
C7 -1.554 -0.764 -0.746
O8 -1.763 -1.591 0.107
C9 -1.508 -1.068 -2.212
Si10 0.153 -1.841 -2.671
H11 3.027 2.140 2.325
H12 2.330 0.802 3.279
H13 2.813 0.523 1.613
H14 -1.736 0.011 1.711
H15 -1.495 1.799 1.794
H16 -2.296 -1.786 -2.441
H17 -1.658 -0.164 -2.803
H18 1.240 -0.921 -2.288
H19 0.179 -2.061 -4.128
H20 0.309 -3.122 -1.964

Bonds of each atom but hydrogen, with their lengths:
C1: C2 1.496, H11 1.083, H12 1.088, H13 1.088
C2: C1 1.496, O3 1.203, O4 1.355
O3: C2 1.203
O4: C2 1.355, C5 1.422
C5: O4 1.422, S6 1.796, H14 1.084, H15 1.086
S6: C5 1.796, C7 1.789
C7: S6 1.789, O8 1.206, C9 1.498
O8: C7 1.206
C9: C7 1.498, Si10 1.889, H16 1.090, H17 1.090
Si10: C9 1.889, H18 1.475, H19 1.474, H20 1.471

Double bonds: C2=O3, C7=O8

SMILES: CC(=O)OCSC(=O)C[SiH3]

---

Positions:
N1 -0.774 -2.597 -1.948
C2 -0.692 -1.531 -2.387
C3 -0.560 -0.170 -2.911
C4 -0.397 0.854 -1.792
C5 -1.681 1.056 -1.006
O6 -2.754 0.739 -1.478
C7 -1.613 1.786 0.288
C8 -0.803 1.531 1.328
C9 0.141 0.415 1.464
C10 -0.143 -0.854 0.953
C11 0.783 -1.885 1.063
C12 1.996 -1.664 1.704
C13 2.278 -0.412 2.245
C14 1.353 0.618 2.133
H15 0.302 -0.145 -3.574
H16 -1.451 0.056 -3.493
H17 0.428 0.602 -1.130
H18 -0.163 1.827 -2.233
H19 -2.340 2.584 0.375
H20 -0.864 2.200 2.179
H21 -1.097 -1.046 0.480
H22 0.549 -2.853 0.644
H23 2.716 -2.465 1.792
H24 3.215 -0.239 2.754
H25 1.572 1.591 2.551

Bonds of each atom but hydrogen, with their lengths:
N1: C2 1.156
C2: N1 1.156, C3 1.464
C3: C2 1.464, C4 1.526, H15 1.088, H16 1.088
C4: C3 1.526, C5 1.519, H17 1.087, H18 1.094
C5: C4 1.519, O6 1.214, C7 1.487
O6: C5 1.214
C7: C5 1.487, C8 1.343, H19 1.083
C8: C7 1.343, C9 1.468, H20 1.084
C9: C8 1.468, C10 1.397, C14 1.399
C10: C9 1.397, C11 1.390, H21 1.082
C11: C10 1.390, C12 1.390, H22 1.080
C12: C11 1.390, C13 1.393, H23 1.081
C13: C12 1.393, C14 1.389, H24 1.080
C14: C9 1.399, C13 1.389, H25 1.081

Double bonds: C5=O6, C7=C8
Triple bond: N1#C2
Aromatic bonds: C9:C10, C9:C14, C10:C11, C11:C12, C12:C13, C13:C14

SMILES: N#CCCC(=O)/C=C\c1ccccc1

---

Positions:
O1 0.160 0.757 -2.280
C2 -0.160 0.771 -1.118
C3 0.572 -0.032 -0.096
O4 0.464 0.470 1.267
C5 -0.187 -0.701 0.960
F6 -1.535 -0.627 0.943
H7 -1.004 1.366 -0.740
H8 1.546 -0.401 -0.386
H9 0.147 -1.604 1.450

Bonds of each atom but hydrogen, with their lengths:
O1: C2 1.205
C2: O1 1.205, C3 1.492, H7 1.100
C3: C2 1.492, O4 1.457, C5 1.462, H8 1.081
O4: C3 1.457, C5 1.375
C5: C3 1.462, O4 1.375, F6 1.350, H9 1.080
F6: C5 1.350

Double bond: O1=C2

SMILES: O=C[C@H]1O[C@H]1F